# Geometry and vibrations (computed, isolated molecules, Å, at the energy minimum)

## CN[C@H]1CC[C@@H]2NCCC[C@H]12, C9H18N2

Vibrational wavenumbers, cm⁻¹: 42, 105, 133, 183, 212, 242, 267, 325, 362, 388, 431, 467, 503, 583, 638, 702, 762, 802, 810, 848, 879, 888, 926, 940, 950, 989, 1012, 1032, 1060, 1064, 1082, 1103, 1136, 1145, 1163, 1168, 1180, 1192, 1217, 1239, 1264, 1289, 1296, 1316, 1323, 1337, 1343, 1358, 1367, 1380, 1386, 1405, 1419, 1458, 1476, 1486, 1489, 1491, 1496, 1501, 1506, 1511, 1526, 2929, 2949, 2978, 3000, 3025, 3041, 3043, 3052, 3062, 3071, 3080, 3082, 3086, 3092, 3110, 3118, 3497, 3521
Zero-point energy: 169.2 kcal/mol
Entropy at 298.15 K (vibrations below 60 cm^-1 counted as 60): 415.1 J/(mol K)
Rotational constants (GHz): 1.717, 0.891, 0.695

29
C9H18N2
C -0.185 0.740 0.624
N -0.774 -1.418 -1.271
H -1.296 2.458 -0.155
H -0.787 1.260 3.194
C 0.002 -0.221 -1.577
H 2.496 -1.200 -0.488
H 1.484 -3.128 0.565
H 0.109 2.774 3.281
H 0.871 2.407 1.079
C 0.082 -2.560 -0.968
H -1.378 -1.633 -2.054
C -1.283 1.374 -0.276
H -1.806 0.745 -2.327
H -0.545 -3.445 -0.864
H -0.390 1.782 -2.222
H 0.640 -0.365 -2.462
C 0.837 0.148 -0.354
H -2.270 1.006 -0.002
N 0.471 1.620 1.578
H 1.512 0.961 -0.648
H 0.110 -2.188 1.132
C 1.663 -1.009 0.194
C -0.929 0.976 -1.722
C 0.835 -2.285 0.323
H -0.633 -0.066 1.207
C -0.430 2.108 2.610
H -1.307 2.641 2.223
H 0.807 -2.756 -1.775
H 2.093 -0.724 1.155

## CN[C@H]1CC[C@@H]2NCCC[C@@H]12, C9H18N2

Vibrational wavenumbers, cm⁻¹: 39, 106, 137, 170, 216, 236, 310, 326, 340, 392, 418, 467, 496, 542, 616, 727, 769, 792, 834, 838, 865, 889, 910, 927, 968, 972, 1004, 1034, 1061, 1083, 1113, 1121, 1142, 1147, 1162, 1168, 1184, 1198, 1227, 1239, 1262, 1287, 1304, 1312, 1331, 1336, 1342, 1371, 1375, 1380, 1394, 1402, 1406, 1462, 1478, 1484, 1486, 1490, 1496, 1502, 1505, 1509, 1526, 2941, 2965, 2978, 3017, 3017, 3024, 3027, 3037, 3063, 3067, 3074, 3082, 3090, 3105, 3121, 3126, 3478, 3522
Zero-point energy: 169.2 kcal/mol
Entropy at 298.15 K (vibrations below 60 cm^-1 counted as 60): 415.5 J/(mol K)
Rotational constants (GHz): 1.912, 0.814, 0.642

29
C9H18N2
C -0.941 -0.229 1.490
H -0.915 2.344 -2.822
H -2.013 -0.441 1.521
C -0.340 -0.555 0.133
H 1.828 -1.463 3.191
H -1.780 3.350 -1.669
C 0.354 -0.063 -2.124
H -0.416 -2.107 2.404
H 0.611 0.871 -2.618
H 0.058 -0.769 -2.899
C 1.315 -0.831 2.465
C -0.806 0.182 -1.122
H 2.498 -0.143 -1.588
N -0.959 1.611 -0.858
C 1.551 -0.599 -1.305
H -1.746 -0.241 -1.507
H -1.545 1.723 -0.041
H -0.547 -0.782 3.552
N 1.890 -1.082 1.142
H 1.338 0.741 0.357
C -1.585 2.321 -1.964
C 1.169 -0.318 0.138
C -0.198 -1.045 2.551
H 1.803 -2.070 0.925
H 1.545 0.206 2.723
H -0.488 -1.628 -0.056
H -0.807 0.834 1.707
H -2.529 1.863 -2.290
H 1.654 -1.679 -1.438

## CN[C@H]1CC[C@H]2O[C@H](C(C)C)C[C@H](C(F)(F)F)[C@@H]2C1, C14H24F3NO

Vibrational wavenumbers, cm⁻¹: 39, 57, 64, 74, 80, 103, 112, 139, 186, 212, 226, 232, 246, 250, 269, 291, 299, 315, 348, 361, 375, 403, 419, 438, 467, 481, 516, 526, 560, 588, 617, 635, 693, 724, 784, 802, 828, 839, 872, 882, 904, 932, 938, 956, 965, 976, 996, 1026, 1056, 1062, 1074, 1090, 1110, 1120, 1127, 1133, 1137, 1152, 1164, 1169, 1180, 1193, 1204, 1213, 1222, 1232, 1253, 1278, 1302, 1305, 1325, 1330, 1333, 1344, 1348, 1366, 1373, 1381, 1386, 1393, 1400, 1404, 1405, 1410, 1421, 1424, 1428, 1460, 1485, 1489, 1496, 1498, 1498, 1507, 1509, 1512, 1514, 1522, 1530, 2930, 2956, 2966, 3005, 3020, 3028, 3032, 3032, 3041, 3046, 3052, 3058, 3074, 3081, 3092, 3094, 3099, 3104, 3104, 3112, 3119, 3126, 3135, 3518
Zero-point energy: 236.1 kcal/mol
Entropy at 298.15 K (vibrations below 60 cm^-1 counted as 60): 582.8 J/(mol K)
Rotational constants (GHz): 0.433, 0.295, 0.193

43
C14H24F3NO
H -1.096 -0.458 -2.028
F -1.320 2.184 -2.373
H 0.296 2.037 2.277
C 2.589 -2.981 -2.927
H 1.658 0.239 -0.941
C -2.383 2.084 3.034
H 0.219 0.151 -3.014
H -0.196 -0.463 3.869
C -0.870 0.369 4.056
H 2.690 -3.657 -2.080
H -1.815 2.932 3.423
H -2.038 0.107 2.279
H -3.126 1.814 3.784
C 0.566 -1.813 -2.215
C 0.572 0.300 -0.866
C -1.458 0.904 2.757
F -0.301 3.880 -1.529
H -1.661 0.037 4.728
H 2.005 -3.495 -3.702
H -1.138 2.934 0.643
H 2.130 -1.036 -3.233
H 3.588 -2.792 -3.314
H 1.891 -1.768 0.302
C -0.344 1.294 1.788
H 0.791 -3.592 -1.006
C 0.207 1.780 -0.596
H 0.538 -2.441 1.215
H -0.307 1.154 4.566
C -0.162 2.577 -1.820
C -0.871 1.892 0.479
H 0.041 -2.328 -3.035
H -0.754 -2.791 -0.850
C -0.007 -0.398 -2.099
H -0.928 -0.662 0.339
O 0.517 0.176 1.541
C 0.322 -2.611 -0.932
H -1.776 1.375 0.154
H 1.103 2.276 -0.217
C 0.162 -0.515 0.359
F 0.778 2.496 -2.774
N 1.996 -1.722 -2.502
C 0.807 -1.881 0.319
H -2.914 2.413 2.142

## CN[C@H]1CC[C@H]2O[C@H](C(C)C)C[C@@H](C(F)(F)F)[C@H]2C1, C14H24F3NO

Vibrational wavenumbers, cm⁻¹: 43, 49, 61, 74, 84, 107, 129, 139, 168, 183, 204, 222, 227, 259, 272, 289, 304, 324, 356, 368, 391, 396, 427, 436, 470, 479, 498, 520, 552, 579, 634, 664, 691, 734, 791, 805, 821, 857, 874, 911, 918, 924, 935, 952, 957, 975, 978, 1008, 1025, 1048, 1056, 1093, 1108, 1115, 1126, 1131, 1145, 1154, 1165, 1180, 1188, 1190, 1200, 1203, 1232, 1247, 1264, 1279, 1298, 1305, 1316, 1330, 1336, 1340, 1351, 1363, 1370, 1387, 1391, 1395, 1404, 1406, 1406, 1412, 1425, 1426, 1430, 1461, 1479, 1487, 1494, 1494, 1495, 1500, 1504, 1509, 1514, 1521, 1528, 2891, 2967, 2983, 3026, 3029, 3030, 3032, 3034, 3036, 3045, 3048, 3059, 3076, 3084, 3085, 3094, 3102, 3107, 3113, 3116, 3125, 3128, 3131, 3520
Zero-point energy: 236.1 kcal/mol
Entropy at 298.15 K (vibrations below 60 cm^-1 counted as 60): 583.3 J/(mol K)
Rotational constants (GHz): 0.442, 0.308, 0.204

43
C14H24F3NO
H -1.397 -4.125 1.752
C -1.049 0.498 0.014
H -3.907 -2.224 1.756
H 2.280 1.310 -0.506
F 3.195 -0.225 1.144
C -1.766 -1.999 1.572
C 2.829 2.733 -2.790
H -0.534 -3.165 2.957
C -1.465 -3.247 2.398
C 0.379 0.884 0.414
C -3.163 -2.093 0.971
H 0.327 1.869 0.887
H -1.078 2.180 -3.011
H -1.737 2.401 -0.641
C -0.722 -1.827 0.460
C 0.720 1.944 -1.851
C -0.667 1.487 -2.272
H 0.193 -0.003 2.347
C 1.288 0.982 -0.812
C 0.699 -1.563 0.955
F 2.443 -0.590 3.124
N 1.591 2.001 -3.016
H 1.084 2.441 -3.773
H -3.227 -2.951 0.299
H -2.265 -3.425 3.116
H 2.671 3.718 -2.331
C 0.835 -0.131 1.471
H -0.720 -2.754 -0.119
H -3.415 -1.205 0.396
F 2.418 1.407 2.315
H 3.490 2.162 -2.141
H 1.400 0.009 -1.293
H 1.386 -1.712 0.123
H -1.735 -1.136 2.243
H -2.581 1.038 -1.367
H 3.341 2.872 -3.739
O -1.094 -0.830 -0.489
C -1.599 1.405 -1.070
H -1.694 0.575 0.899
H -0.583 0.509 -2.748
H 0.972 -2.275 1.732
H 0.629 2.940 -1.380
C 2.227 0.117 2.004

## CN[C@H]1CC[C@H]2O[C@H](C(C)C)C[C@@H](C(F)(F)F)[C@@H]2C1, C14H24F3NO

Vibrational wavenumbers, cm⁻¹: 37, 43, 49, 56, 79, 89, 130, 152, 193, 210, 215, 224, 244, 262, 282, 300, 307, 346, 354, 360, 379, 398, 415, 437, 470, 486, 510, 518, 549, 571, 593, 653, 678, 730, 799, 821, 828, 851, 863, 892, 912, 922, 935, 945, 962, 978, 995, 1023, 1034, 1059, 1080, 1100, 1114, 1116, 1121, 1138, 1141, 1143, 1151, 1171, 1181, 1197, 1198, 1207, 1224, 1237, 1255, 1274, 1291, 1309, 1319, 1332, 1340, 1343, 1352, 1361, 1375, 1382, 1386, 1390, 1399, 1402, 1406, 1409, 1418, 1425, 1429, 1462, 1482, 1489, 1492, 1495, 1497, 1498, 1506, 1512, 1513, 1521, 1529, 2929, 2945, 2966, 3024, 3025, 3028, 3029, 3032, 3040, 3044, 3054, 3058, 3064, 3068, 3082, 3100, 3105, 3106, 3115, 3121, 3128, 3128, 3129, 3523
Zero-point energy: 236.0 kcal/mol
Entropy at 298.15 K (vibrations below 60 cm^-1 counted as 60): 582.6 J/(mol K)
Rotational constants (GHz): 0.451, 0.319, 0.210

43
C14H24F3NO
C 0.304 -0.882 2.007
H 0.697 -1.702 -2.143
H 1.270 -0.059 -1.997
H 1.220 1.179 4.487
H 1.311 3.696 2.540
H -2.489 0.677 -0.919
H -2.518 -2.954 -3.527
F 2.039 -2.962 1.505
H 0.361 1.455 -0.236
C -0.525 0.810 -0.121
H -0.159 3.096 3.310
N -1.837 -1.107 -2.844
C -0.128 0.565 2.214
H -0.971 -3.013 -2.703
C -1.602 1.293 -1.070
C 0.905 -1.088 0.615
C -0.681 -0.216 -2.871
C 1.859 1.237 3.604
H -0.579 -1.517 2.100
H 2.596 2.020 3.780
H 1.827 -0.508 0.515
H 1.687 1.490 1.492
H -0.089 3.241 1.558
C -1.130 1.197 -2.516
H -0.718 0.623 3.133
H -0.224 -0.202 -3.873
H -2.584 -0.674 -3.370
C 1.327 -2.532 0.451
H 1.007 -1.182 2.780
C 1.030 1.561 2.364
C -0.110 -0.629 -0.440
H -1.925 1.515 -3.195
H -1.052 -2.399 -4.361
H 2.395 0.294 3.512
H -0.290 1.878 -2.677
O -1.043 0.942 1.191
F 0.278 -3.357 0.328
C -1.575 -2.429 -3.395
F 2.104 -2.723 -0.625
H -1.862 2.321 -0.814
C 0.492 2.984 2.441
H -1.006 -1.248 -0.346
C 0.385 -0.693 -1.884

## CN[C@H]1CC[C@@H]2O[C@H](C(C)C)C[C@@H](C(F)(F)F)[C@H]2C1, C14H24F3NO

Vibrational wavenumbers, cm⁻¹: 39, 49, 58, 75, 92, 110, 133, 134, 171, 203, 216, 219, 231, 254, 273, 285, 300, 309, 322, 358, 390, 401, 418, 457, 468, 485, 494, 516, 534, 560, 580, 636, 648, 754, 782, 798, 813, 864, 883, 892, 908, 932, 935, 964, 974, 990, 1007, 1032, 1058, 1070, 1079, 1097, 1110, 1128, 1131, 1136, 1148, 1155, 1168, 1172, 1190, 1194, 1200, 1214, 1235, 1245, 1262, 1264, 1283, 1294, 1318, 1324, 1331, 1342, 1347, 1351, 1365, 1368, 1384, 1393, 1403, 1406, 1412, 1415, 1421, 1429, 1442, 1462, 1486, 1489, 1494, 1496, 1499, 1500, 1507, 1509, 1513, 1524, 1528, 2900, 2966, 2977, 2995, 3009, 3025, 3026, 3030, 3034, 3037, 3044, 3044, 3055, 3072, 3085, 3095, 3096, 3100, 3106, 3118, 3128, 3129, 3141, 3522
Zero-point energy: 235.8 kcal/mol
Entropy at 298.15 K (vibrations below 60 cm^-1 counted as 60): 583.2 J/(mol K)
Rotational constants (GHz): 0.555, 0.254, 0.192

43
C14H24F3NO
C -3.192 -0.669 3.284
H 2.948 -0.061 -0.392
C 1.031 -2.060 1.210
H 1.704 -0.254 1.945
H 0.654 1.489 -3.667
C 0.854 0.226 0.031
H -0.424 2.112 -1.515
H 2.899 0.993 -3.916
H 0.554 -0.217 -3.255
H -3.249 -1.731 3.035
H -4.139 -0.386 3.740
C 2.002 0.851 -2.114
N 3.066 0.505 -3.046
H 1.899 -1.121 -1.317
C -0.433 -0.220 2.139
C 1.997 -0.106 -0.926
C -4.161 0.097 1.110
C -2.947 0.163 2.029
C -0.496 1.087 -1.888
F 0.850 -2.687 2.383
C 0.661 0.785 -2.831
H -0.662 -0.875 -1.039
H 4.688 0.170 -1.761
H -0.516 -0.864 3.011
C -0.488 0.152 -0.696
H -4.009 0.690 0.213
H 0.963 1.274 0.335
C 0.839 -0.561 1.352
H -2.781 1.205 2.318
F 2.273 -2.365 0.810
C 4.399 0.841 -2.567
H -4.351 -0.935 0.810
F 0.191 -2.634 0.335
H 4.479 1.872 -2.196
C -1.696 -0.296 1.289
H 2.136 1.876 -1.724
H -0.339 0.809 2.494
H -2.412 -0.539 4.032
O -1.552 0.546 0.153
H -1.452 0.998 -2.404
H 5.114 0.708 -3.375
H -1.854 -1.329 0.948
H -5.049 0.463 1.626